A distorted molecule: calculated positions (Å), displacements from the relaxed shape (Å), forces (eV/Å, ±0.009) and work on the way back, half of force times distance (eV); atoms in the order of the SMILES, hydrogens last

NCSSCB(O)O:

atom x y z dx dy dz Fx Fy Fz work
N1 0.750 -0.414 3.006 0.000 0.000 0.000 -0.019 0.037 -0.061 0.000
C2 0.322 -1.207 1.897 0.000 0.000 0.000 0.061 -0.025 -0.015 0.000
S3 -1.212 -0.646 1.028 0.000 0.000 0.000 -0.019 -0.038 -0.196 0.000
S4 -0.678 1.226 0.440 0.000 0.000 0.000 -0.003 0.051 0.011 0.000
C5 0.295 0.958 -1.081 0.000 0.000 0.000 -0.102 -0.216 0.117 0.000
B6 -0.518 0.353 -2.310 0.000 0.000 0.000 1.402 2.245 -0.970 0.000
O7 -1.278 -0.689 -2.385 0.009 0.066 -0.180 -1.952 -4.531 6.059 0.704
O8 -0.443 0.904 -3.554 0.000 0.000 0.000 0.671 1.094 -0.411 0.000
H9 0.035 -0.372 3.719 0.000 0.000 0.000 -0.018 0.000 0.028 0.000
H10 0.935 0.536 2.704 0.000 0.000 0.000 0.002 -0.032 0.017 0.000
H11 1.114 -1.261 1.154 0.000 0.000 0.000 -0.011 0.004 0.008 0.000
H12 0.080 -2.219 2.219 0.000 0.000 0.000 -0.005 -0.011 0.007 0.000
H13 1.157 0.336 -0.830 0.000 0.000 0.000 0.005 0.014 0.004 0.000
H14 0.687 1.955 -1.300 0.000 0.000 0.000 -0.042 -0.028 -0.043 0.000
H15 -1.335 -1.084 -1.300 0.000 0.000 0.000 0.016 1.372 -4.441 0.000
H16 0.101 1.689 -3.590 0.000 0.000 0.000 0.015 0.063 -0.113 0.000

Sum of the work: 0.704 eV. Energy above the relaxed shape: 0.833 eV